# Conformers (calculated, gas phase, atoms numbered as in the SMILES, hydrogens last, from a machine-learned potential, ±0.4 kJ/mol)

## NC[C@@H]1CCC(=O)[C@@H](Br)C1

conformer: shape | relative energy (kJ/mol)
- 1: H11-N1-C2-C3 67°; N1-C2-C3-C4 -177° | 0.00
- 2: H11-N1-C2-C3 165°; N1-C2-C3-C4 62° | 1.31
- 3: H11-N1-C2-C3 166°; N1-C2-C3-C4 -175° | 3.28
- 4: H11-N1-C2-C3 -67°; N1-C2-C3-C4 -60° | 12.28
- 5: H11-N1-C2-C3 55°; N1-C2-C3-C4 -175° | 15.61

## NC[C@@H]1CCC(=O)[C@H](Br)C1

- 1: H11-N1-C2-C3 171°; N1-C2-C3-C4 -62° | 0.00
- 2: H11-N1-C2-C3 166°; N1-C2-C3-C4 -174° | 0.62
- 3: H11-N1-C2-C3 -63°; N1-C2-C3-C4 -174° | 1.96
- 4: H11-N1-C2-C3 160°; N1-C2-C3-C4 177° | 2.41
- 5: H11-N1-C2-C3 171°; N1-C2-C3-C4 -66° | 3.14

## NC[C@@H]1CCC(=O)[C@@H](C(=O)O)C1

- 1: H13-N1-C2-C3 70°; N1-C2-C3-C4 -175°; C6-C8-C9-O10 23°; C8-C9-O11-H23 -178° | 0.00
- 2: H13-N1-C2-C3 76°; N1-C2-C3-C4 -62°; C6-C8-C9-O10 7°; C8-C9-O11-H23 180° | 2.08
- 3: H13-N1-C2-C3 -62°; N1-C2-C3-C4 -174°; C6-C8-C9-O10 16°; C8-C9-O11-H23 -180° | 2.42
- 4: H13-N1-C2-C3 80°; N1-C2-C3-C4 64°; C6-C8-C9-O10 141°; C8-C9-O11-H23 -178° | 2.90
- 5: H13-N1-C2-C3 171°; N1-C2-C3-C4 -64°; C6-C8-C9-O10 130°; C8-C9-O11-H23 6°; hydrogen bond O11-H···O7 2.02 Å | 3.84

## NC[C@@H]1CCC(=O)[C@H](C(=O)O)C1

- 1: H13-N1-C2-C3 -161°; N1-C2-C3-C4 63°; C6-C8-C9-O10 178°; C8-C9-O11-H23 1°; hydrogen bond O11-H···O7 1.70 Å | 0.00
- 2: H13-N1-C2-C3 72°; N1-C2-C3-C4 -174°; C6-C8-C9-O10 176°; C8-C9-O11-H23 3°; hydrogen bond O11-H···O7 1.71 Å | 0.89
- 3: H13-N1-C2-C3 63°; N1-C2-C3-C4 -63°; C6-C8-C9-O10 178°; C8-C9-O11-H23 1°; hydrogen bond O11-H···O7 1.71 Å | 2.01
- 4: H13-N1-C2-C3 -169°; N1-C2-C3-C4 -172°; C6-C8-C9-O10 -96°; C8-C9-O11-H23 -176° | 2.79
- 5: H13-N1-C2-C3 -72°; N1-C2-C3-C4 -63°; C6-C8-C9-O10 99°; C8-C9-O11-H23 176° | 5.27